Computed conformers (gas phase, atoms numbered as in the SMILES, hydrogens last, ±0.004 eV)

C[C@@H](OC(=O)c1ccc(C(F)F)cc1)c1ccccc1C=O

conformer	shape	energy above the lowest (eV)
1	C1-C2-O3-C4 -163°; C2-O3-C4-O5 0°; O3-C4-C6-C7 -1°; C8-C9-C10-F11 -139°; C1-C2-C15-C16 -91°	0.000
2	C1-C2-O3-C4 -84°; C2-O3-C4-O5 -1°; O3-C4-C6-C7 178°; C8-C9-C10-F11 -157°; C1-C2-C15-C16 -95°	0.045
3	C1-C2-O3-C4 -83°; C2-O3-C4-O5 6°; O3-C4-C6-C7 3°; C8-C9-C10-F11 -148°; C1-C2-C15-C16 -9°	0.085
4	C1-C2-O3-C4 -158°; C2-O3-C4-O5 3°; O3-C4-C6-C7 -178°; C8-C9-C10-F11 31°; C1-C2-C15-C16 108°	0.086

CC#CCOCC(=O)OC

conformer	shape	energy above the lowest (eV)
1	C3-C4-O5-C6 61°; C4-O5-C6-C7 73°; O5-C6-C7-O8 -5°; C6-C7-O9-C10 179°	0.000
2	C3-C4-O5-C6 61°; C4-O5-C6-C7 75°; O5-C6-C7-O8 -175°; C6-C7-O9-C10 179°	0.048
3	C3-C4-O5-C6 173°; C4-O5-C6-C7 74°; O5-C6-C7-O8 -3°; C6-C7-O9-C10 -180°	0.074
4	C3-C4-O5-C6 -65°; C4-O5-C6-C7 -179°; O5-C6-C7-O8 -3°; C6-C7-O9-C10 179°	0.085
5	C3-C4-O5-C6 56°; C4-O5-C6-C7 -92°; O5-C6-C7-O8 -20°; C6-C7-O9-C10 176°	0.095